## Heats of reaction, calculated (isolated molecules, 298.15 K, ±0.02 to 0.05 eV)

reaction                                                                                                                        type                                                            reaction enthalpy (eV)  ΔG (eV)  log10 K
C#Cc1cc(Cl)cnc1NO + hydrogen chloride (Cl) = C#Cc1cccnc1NO + chlorine (ClCl)                                                    reverse of the chlorination of the aromatic ring                1.179                   1.162    -19.6
C=Cc1cccnc1NO = C#Cc1cccnc1NO + hydrogen ([H][H])                                                                               reverse of the hydrogenation of the C#C bond to C=C             1.744                   1.338    -22.6
C#Cc1ccnnc1[N+](=O)[O-] + water (O) = C#Cc1ccnnc1 + nitric acid (O[N+](=O)[O-])                                                 reverse of the nitration of the aromatic ring with nitric acid  0.952                   0.909    -15.4
C#Cc1cnnc([N+](=O)[O-])c1 + water (O) = C#Cc1ccnnc1 + nitric acid (O[N+](=O)[O-])                                               reverse of the nitration of the aromatic ring with nitric acid  1.070                   1.016    -17.2
C#Cc1nnncc1[N+](=O)[O-] + water (O) = C#Cc1ccnnn1 + nitric acid (O[N+](=O)[O-])                                                 reverse of the nitration of the aromatic ring with nitric acid  0.860                   0.806    -13.6
C#Cc1nnncc1Cl + hydrogen chloride (Cl) = C#Cc1ccnnn1 + chlorine (ClCl)                                                          reverse of the chlorination of the aromatic ring                1.168                   1.146    -19.4
C#Cc1nscc1Cl + hydrogen chloride (Cl) = C#Cc1ccsn1 + chlorine (ClCl)                                                            reverse of the chlorination of the aromatic ring                1.119                   1.101    -18.6
C#Cc1nscc1[N+](=O)[O-] + water (O) = C#Cc1ccsn1 + nitric acid (O[N+](=O)[O-])                                                   reverse of the nitration of the aromatic ring with nitric acid  0.990                   0.934    -15.8
C#Cc1cn(CCCS(=O)(=O)c2cncc(C)c2)nn1 + C=NO = C#Cc1cn(CCCS(=O)(=O)c2cncc(C=NO)c2)nn1 + methane (C)                               reverse of the exchange of groups with methane                  -0.311                  -0.202   3.4
C#Cc1cn(CCC(Cl)S(=O)(=O)c2cncc(C=NO)c2)nn1 + hydrogen chloride (Cl) = C#Cc1cn(CCCS(=O)(=O)c2cncc(C=NO)c2)nn1 + chlorine (ClCl)  reverse of the chlorination of a saturated carbon               1.094                   1.057    -17.9
C#Cc1cn[nH]c1Cl + hydrogen chloride (Cl) = C#Cc1cn[nH]c1 + chlorine (ClCl)                                                      reverse of the chlorination of the aromatic ring                1.119                   1.104    -18.7
C=Cc1cn[nH]c1 = C#Cc1cn[nH]c1 + hydrogen ([H][H])                                                                               reverse of the hydrogenation of the C#C bond to C=C             1.765                   1.391    -23.5